## Calculated reaction enthalpies from bond strengths (gas phase, 298.15 K, bond dissociation enthalpies in kcal/mol, ±0.5 kcal/mol)

CCNc1cccc(CO)c1 + S → CCS + Nc1cccc(CO)c1
Broken: C-N in CCNc1cccc(CO)c1 73.1, S-H in S 90.9
Formed: C-S in CCS 74.3, N-H in Nc1cccc(CO)c1 91.0
ΔH = 164.0 - 165.3 = -1.3 kcal/mol